Enthalpies of isomers, computed (gas phase, 298.15 K, ±1 kJ/mol)

**C6H8N2O4S**

isomer: relative enthalpy (kJ/mol)
- CS(=O)(=O)CC(=O)O/N=C\CC#N: 0
- CS(=O)(=O)CC(=O)O/N=C/CC#N: 4

**C13H23F**

- CC(C)[C@@H]1CC[C@@H]2CC[C@H](F)C[C@H]2C1: 25
- CC(C)[C@@H]1CC[C@@H]2CC[C@@H](F)C[C@@H]2C1: 35
- CC(C)[C@@H]1CC[C@H]2CC[C@@H](F)C[C@@H]2C1: 0
- CC(C)[C@@H]1CC[C@@H]2CC[C@@H](F)C[C@H]2C1: 25

**C18H24N2O2**

- C[C@@H]1CC[C@H](C(=O)c2cc3cc(C(C)(C)C)cnc3o2)NC1: 10
- C[C@@H]1CC[C@@H](C(=O)c2cc3cc(C(C)(C)C)cnc3o2)NC1: 0